Calculated electron affinities of radicals (gas phase, 298.15 K, ±1.8 kJ/mol)

{"radical": "CC=CC(=O)[CH]N(C)C", "anion": "CC=CC(=O)[CH-]N(C)C", "electron_affinity_kj_per_mol": 121}
{"radical": "[CH2]C(=O)OC(C)(C)CC", "anion": "[CH2-]C(=O)OC(C)(C)CC", "electron_affinity_kj_per_mol": 170}
{"radical": "[CH2]S(=O)C=C=CO", "anion": "[CH2-]S(=O)C=C=CO", "electron_affinity_kj_per_mol": 204}
{"radical": "[O]c1nc(F)c[nH]1", "anion": "[O-]c1nc(F)c[nH]1", "electron_affinity_kj_per_mol": 213}
{"radical": "OC1=NC(F)=C[N]1", "anion": "Oc1nc(F)c[n-]1", "electron_affinity_kj_per_mol": 232}
{"radical": "CS(=O)C=C=C[O]", "anion": "CS(=O)C=C=C[O-]", "electron_affinity_kj_per_mol": 263}
{"radical": "N#CC([O])(O)CCO", "anion": "N#CC([O-])(O)CCO", "electron_affinity_kj_per_mol": 364}